Calculated effects of one substituent (gas phase, 298.15 K, machine-learned potential, ±0.6 kcal/mol)

Bond dissociation enthalpy

substituent,molecule,product,bond dissociation enthalpy (kcal/mol)
carboxy,COCC(=O)Nc1cccc(C(=O)O)c1,COCC(=O)Nc1[c]c(C(=O)O)ccc1 + [H],114.6
methoxy,COCC(=O)Nc1cccc(OC)c1,COCC(=O)Nc1[c]c(OC)ccc1 + [H],112.9
aminomethyl,COCC(=O)Nc1cccc(CN)c1,COCC(=O)Nc1[c]c(CN)ccc1 + [H],112.8
methylthio,COCC(=O)Nc1cccc(SC)c1,COCC(=O)Nc1[c]c(SC)ccc1 + [H],112.3
formyl,COCC(=O)Nc1cccc(C=O)c1,COCC(=O)Nc1[c]c(C=O)ccc1 + [H],114.3
vinyl,C=Cc1cccc(NC(=O)COC)c1,C=Cc1[c]c(NC(=O)COC)ccc1 + [H],112.7
acetoxy,COCC(=O)Nc1cccc(OC(C)=O)c1,COCC(=O)Nc1[c]c(OC(C)=O)ccc1 + [H],113.8
methyl,COCC(=O)Nc1cccc(C)c1,COCC(=O)Nc1[c]c(C)ccc1 + [H],113.2
trifluoromethyl,COCC(=O)Nc1cccc(C(F)(F)F)c1,COCC(=O)Nc1[c]c(C(F)(F)F)ccc1 + [H],114.7
phenyl,COCC(=O)Nc1cccc(-c2ccccc2)c1,COCC(=O)Nc1[c]c(-c2ccccc2)ccc1 + [H],112.8
mercapto,COCC(=O)Nc1cccc(S)c1,COCC(=O)Nc1[c]c(S)ccc1 + [H],113.3
ethynyl,C#Cc1cccc(NC(=O)COC)c1,C#Cc1[c]c(NC(=O)COC)ccc1 + [H],114.5

substituent,molecule,product,bond dissociation enthalpy (kcal/mol)
cyano,N#CC(NC(=O)c1ccccc1)C(=O)O,N#C[C](NC(=O)c1ccccc1)C(=O)O + [H],84.9
vinyl,C=CC(NC(=O)c1ccccc1)C(=O)O,C=C[C](NC(=O)c1ccccc1)C(=O)O + [H],80.0
formyl,O=CC(NC(=O)c1ccccc1)C(=O)O,O=C[C](NC(=O)c1ccccc1)C(=O)O + [H],78.0
dimethylamino,CN(C)C(NC(=O)c1ccccc1)C(=O)O,CN(C)[C](NC(=O)c1ccccc1)C(=O)O + [H],89.3
methoxy,COC(NC(=O)c1ccccc1)C(=O)O,CO[C](NC(=O)c1ccccc1)C(=O)O + [H],88.4
hydroxymethyl,O=C(NC(CO)C(=O)O)c1ccccc1,O=C(O)[C](CO)NC(=O)c1ccccc1 + [H],86.3
methoxycarbonyl,COC(=O)C(NC(=O)c1ccccc1)C(=O)O,COC(=O)[C](NC(=O)c1ccccc1)C(=O)O + [H],88.8
amino,NC(NC(=O)c1ccccc1)C(=O)O,N[C](NC(=O)c1ccccc1)C(=O)O + [H],83.4
bromo,O=C(NC(Br)C(=O)O)c1ccccc1,O=C(O)[C](Br)NC(=O)c1ccccc1 + [H],90.1
hydroxy,O=C(NC(O)C(=O)O)c1ccccc1,O=C(O)[C](O)NC(=O)c1ccccc1 + [H],82.1
methyl,CC(NC(=O)c1ccccc1)C(=O)O,C[C](NC(=O)c1ccccc1)C(=O)O + [H],83.4
methylthio,CSC(NC(=O)c1ccccc1)C(=O)O,CS[C](NC(=O)c1ccccc1)C(=O)O + [H],83.6

Exchange of bromine for amino with N

substituent,molecule,product,reaction enthalpy (kcal/mol)
acetamido,CC(=O)NC(Br)C[Si](C)(C)C,CC(=O)NC(N)C[Si](C)(C)C + Br,1.7
ethynyl,C#CC(Br)C[Si](C)(C)C,C#CC(N)C[Si](C)(C)C + Br,3.0
H,C[Si](C)(C)CCBr,C[Si](C)(C)CCN + Br,6.2
4-methoxyphenyl,COc1ccc(C(Br)C[Si](C)(C)C)cc1,COc1ccc(C(N)C[Si](C)(C)C)cc1 + Br,5.6
methylthio,CSC(Br)C[Si](C)(C)C,CSC(N)C[Si](C)(C)C + Br,3.2
allyl,C=CCC(Br)C[Si](C)(C)C,C=CCC(N)C[Si](C)(C)C + Br,5.1